# Acidities of C=CC=C(C(C)=O)C(=O)C1CC1, calculated (isolated molecules, 298.15 K, ±2 kJ/mol)

ion formed	atom	deprotonation enthalpy (kJ/mol)
C=CC=C(C([CH2-])=O)C(=O)C1CC1	C	1489
C=CC=C(C(C)=O)C(=O)[C-]1CC1	C	1535